Distorted molecules: calculated forces (eV/Å, ±0.009) and positions (Å); atoms in the order of the SMILES, hydrogens last

CO[C@H](c1ccccc1)c1ccc(C#N)cc1

Energy above the relaxed shape: 3.236 eV

atom,Fx (eV/Å),Fy (eV/Å),Fz (eV/Å),x (Å),y (Å),z (Å)
C1,0.759,-0.661,-0.188,-3.224,-0.452,-0.337
O2,-3.042,0.484,1.731,-1.875,-0.560,-0.977
C3,-0.245,-3.774,-3.016,-0.907,-0.614,0.058
C4,1.468,5.760,1.326,-0.813,0.513,0.877
C5,0.050,3.749,0.225,-0.873,0.417,2.268
C6,0.217,1.052,-3.417,-0.764,1.617,3.111
C7,-0.884,-5.135,4.906,-0.571,2.908,2.407
C8,0.657,4.633,-0.470,-0.528,2.889,1.067
C9,-1.665,-7.628,3.935,-0.535,1.899,0.230
C10,4.368,-1.039,6.106,0.305,-0.969,-0.736
C11,-1.811,0.884,-3.821,0.477,-0.998,-2.032
C12,3.446,-0.141,-1.149,1.645,-1.253,-2.687
C13,-2.870,-0.180,-3.393,2.868,-1.496,-1.914
C14,-10.915,2.823,6.436,4.082,-1.807,-2.600
N15,11.100,-2.659,-6.440,4.990,-2.021,-3.127
C16,-1.086,0.434,1.231,2.722,-1.580,-0.573
C17,-1.926,1.346,0.587,1.513,-1.325,0.045
H18,0.431,1.036,-1.262,-3.433,-1.331,0.376
H19,0.305,-0.115,0.546,-3.940,-0.416,-1.174
H20,0.050,-0.252,-0.393,-3.285,0.464,0.274
H21,-0.263,-0.101,0.060,-1.093,-1.493,0.687
H22,-0.229,-1.664,0.351,-1.106,-0.454,2.789
H23,0.211,-0.020,-0.119,-0.907,1.565,4.183
H24,-0.014,1.040,-0.155,-0.471,3.729,3.069
H25,0.276,1.057,-0.738,-0.444,3.863,0.664
H26,0.305,0.474,-3.849,-0.437,1.888,-0.758
H27,-0.009,-0.232,-0.510,-0.391,-0.687,-2.594
H28,-0.070,-0.243,1.882,1.703,-1.170,-3.826
H29,1.409,-0.387,1.128,3.562,-1.764,0.006
H30,-0.024,-0.541,-1.529,1.487,-1.183,1.172

C=C[C@H](O/C=C/C1CC1)P(C)C

Energy above the relaxed shape: 2.524 eV

atom,Fx (eV/Å),Fy (eV/Å),Fz (eV/Å),x (Å),y (Å),z (Å)
C1,8.952,2.503,-9.563,2.059,-0.358,-0.912
C2,-3.349,-7.089,6.099,1.897,-1.400,-0.341
C3,-0.635,-1.066,1.121,0.814,-1.286,0.687
O4,-0.014,-0.088,0.028,0.130,-0.043,0.624
C5,-0.016,0.012,0.042,-0.778,0.061,-0.390
C6,-0.014,-0.001,-0.035,-1.425,1.199,-0.635
C7,-0.006,-0.011,-0.010,-2.429,1.345,-1.713
C8,0.028,0.006,0.023,-2.360,0.509,-2.959
C9,-0.028,-0.003,-0.005,-2.042,1.978,-3.024
P10,-0.130,0.010,-0.050,1.524,-1.553,2.389
C11,0.024,-0.015,-0.009,2.368,0.060,2.611
C12,0.036,0.000,0.034,0.006,-1.249,3.372
H13,-2.739,0.751,2.340,3.098,-0.545,-1.837
H14,-2.168,4.608,0.203,1.833,0.573,-1.074
H15,0.188,0.367,-0.329,2.375,-2.371,-0.401
H16,-0.111,0.000,0.073,0.094,-2.102,0.544
H17,-0.015,-0.024,-0.007,-0.941,-0.841,-0.969
H18,0.001,0.012,0.013,-1.213,2.060,-0.013
H19,0.005,0.003,0.004,-3.429,1.587,-1.376
H20,-0.012,0.001,-0.010,-3.289,0.170,-3.391
H21,-0.011,0.006,-0.004,-1.534,-0.178,-3.063
H22,0.018,0.005,0.002,-1.005,2.251,-3.147
H23,0.011,-0.008,0.006,-2.753,2.635,-3.503
H24,0.006,0.001,0.006,2.736,0.119,3.634
H25,0.004,0.003,0.009,3.222,0.122,1.939
H26,-0.014,0.025,-0.002,1.695,0.893,2.418
H27,0.001,-0.005,0.000,-0.472,-0.312,3.089
H28,-0.014,0.003,0.025,0.272,-1.217,4.427
H29,0.001,-0.004,-0.003,-0.695,-2.071,3.228

CSC=C=CP(C)C

Energy above the relaxed shape: 0.370 eV

atom,Fx (eV/Å),Fy (eV/Å),Fz (eV/Å),x (Å),y (Å),z (Å)
C1,-0.008,-0.013,-0.009,-1.982,2.351,-0.701
S2,-0.013,-0.003,-0.008,-3.118,0.962,-0.747
C3,0.039,0.001,-0.007,-1.983,-0.366,-0.938
C4,-0.028,-0.010,0.016,-0.681,-0.248,-1.028
C5,-0.007,0.005,-0.012,0.618,-0.081,-1.012
P6,0.061,-0.080,0.009,1.604,0.051,0.515
C7,4.495,-4.106,-0.727,0.396,-0.572,1.741
C8,0.027,0.030,-0.036,2.654,-1.446,0.320
H9,0.011,-0.001,0.015,-1.300,2.264,0.141
H10,-0.001,0.012,0.001,-2.594,3.242,-0.585
H11,0.000,0.001,-0.004,-1.415,2.411,-1.626
H12,-0.002,0.008,0.003,-2.461,-1.336,-0.986
H13,-0.002,0.002,0.001,1.158,0.062,-1.944
H14,-4.727,4.290,0.768,-0.310,0.065,1.856
H15,0.093,-0.058,-0.006,-0.038,-1.524,1.434
H16,0.073,-0.071,-0.026,0.905,-0.695,2.696
H17,-0.004,-0.006,0.014,3.326,-1.311,-0.527
H18,-0.007,0.002,0.007,2.055,-2.342,0.161
H19,0.002,-0.003,0.001,3.263,-1.571,1.215

N#Cc1ccc(COCc2ccccc2)cc1

Energy above the relaxed shape: 7.484 eV

atom,Fx (eV/Å),Fy (eV/Å),Fz (eV/Å),x (Å),y (Å),z (Å)
N1,-14.830,9.017,-0.448,-5.683,2.273,-0.923
C2,17.338,-11.375,0.141,-4.777,1.742,-0.889
C3,-0.742,2.063,2.182,-3.538,0.791,-0.915
C4,-10.689,6.796,-1.481,-2.855,0.400,-2.098
C5,9.207,-6.042,2.751,-1.927,-0.389,-1.965
C6,1.229,-1.107,-6.753,-1.289,-0.752,-0.671
C7,-2.587,2.868,-0.982,-0.055,-1.691,-0.740
O8,-5.651,-16.617,-4.698,1.001,-1.142,-1.485
C9,10.004,14.626,4.234,1.337,-0.052,-1.317
C10,-2.037,2.722,-0.593,2.090,0.012,0.135
C11,-4.378,1.545,-4.409,1.691,0.939,1.090
C12,-4.148,7.653,3.706,2.104,0.869,2.346
C13,6.475,-6.959,-1.007,3.150,0.274,2.734
C14,-0.529,0.393,0.886,3.684,-0.687,1.742
C15,-0.032,0.329,-0.433,3.098,-0.834,0.505
C16,4.158,-4.480,4.466,-1.833,-0.234,0.391
C17,-8.100,5.376,0.100,-2.925,0.419,0.324
H18,1.700,-0.667,1.320,-3.440,0.707,-3.051
H19,0.820,-0.903,-1.563,-1.397,-0.711,-2.795
H20,0.306,-1.212,-1.232,-0.410,-2.636,-1.028
H21,1.609,-0.504,3.688,0.187,-1.740,0.231
H22,-1.766,1.343,0.005,0.676,0.756,-1.326
H23,-1.666,-1.000,0.704,2.219,0.322,-2.020
H24,2.094,-2.227,0.685,0.841,1.766,0.803
H25,0.113,-1.940,-1.391,1.760,1.742,3.070
H26,-0.063,0.427,0.740,3.642,0.254,3.674
H27,0.748,0.006,0.783,4.464,-1.392,1.908
H28,0.821,-0.989,0.212,3.387,-1.456,-0.314
H29,0.300,1.068,-0.264,-1.558,-0.719,1.350
H30,0.297,-0.207,-1.350,-3.410,0.723,1.296